Computed conformers (gas phase, atoms numbered as in the SMILES, hydrogens last, from a machine-learned potential, ±0.4 kJ/mol)

COc1cc(B(O)O)nnn1:

conformer: shape, ΔE (kJ/mol)
1: C1-O2-C3-C4 -180°; C4-C5-B6-O7 0°; C5-B6-O7-H16 180°; C5-B6-O8-H17 180°, 0.0
2: C1-O2-C3-C4 0°; C4-C5-B6-O7 178°; C5-B6-O7-H16 180°; C5-B6-O8-H17 180°, 18.2

CSc1ccc(C[C@@H]2CCCCC[C@H]2O)c(NN)c1:

1: C1-S2-C3-C4 101°; C5-C6-C7-C8 109°; C6-C7-C8-C9 -78°; C13-C14-O15-H39 -61°; C6-C16-N17-N18 -159°, 0.0
2: C1-S2-C3-C4 123°; C5-C6-C7-C8 -97°; C6-C7-C8-C9 52°; C13-C14-O15-H39 56°; C6-C16-N17-N18 157°; hydrogen bond N17-H···O15 2.03 Å, 8.0
3: C1-S2-C3-C4 -173°; C5-C6-C7-C8 68°; C6-C7-C8-C9 -158°; C13-C14-O15-H39 -179°; C6-C16-N17-N18 -176°, 15.5
4: C1-S2-C3-C4 -67°; C5-C6-C7-C8 -106°; C6-C7-C8-C9 -175°; C13-C14-O15-H39 -179°; C6-C16-N17-N18 62°, 17.4
5: C1-S2-C3-C4 104°; C5-C6-C7-C8 73°; C6-C7-C8-C9 -164°; C13-C14-O15-H39 52°; C6-C16-N17-N18 -162°, 19.5

CC(=O)/C=C/C(=O)OCS(C)(=O)=O:

1: C1-C2-C4-C5 1°; C4-C5-C6-O7 1°; C5-C6-O8-C9 -177°; C6-O8-C9-S10 77°; O8-C9-S10-C11 -104°, 0.0
2: C1-C2-C4-C5 1°; C4-C5-C6-O7 0°; C5-C6-O8-C9 -180°; C6-O8-C9-S10 -87°; O8-C9-S10-C11 86°, 0.1
3: C1-C2-C4-C5 178°; C4-C5-C6-O7 -4°; C5-C6-O8-C9 -177°; C6-O8-C9-S10 -98°; O8-C9-S10-C11 68°, 0.7
4: C1-C2-C4-C5 -1°; C4-C5-C6-O7 179°; C5-C6-O8-C9 -172°; C6-O8-C9-S10 99°; O8-C9-S10-C11 63°, 2.4
5: C1-C2-C4-C5 1°; C4-C5-C6-O7 -1°; C5-C6-O8-C9 -174°; C6-O8-C9-S10 101°; O8-C9-S10-C11 64°, 2.8

CC(=O)/C=C\C(=O)OCS(C)(=O)=O:

1: C1-C2-C4-C5 97°; C4-C5-C6-O7 173°; C5-C6-O8-C9 179°; C6-O8-C9-S10 -173°; O8-C9-S10-C11 65°, 0.0
2: C1-C2-C4-C5 -86°; C4-C5-C6-O7 173°; C5-C6-O8-C9 178°; C6-O8-C9-S10 -82°; O8-C9-S10-C11 96°, 2.8
3: C1-C2-C4-C5 -73°; C4-C5-C6-O7 -16°; C5-C6-O8-C9 -175°; C6-O8-C9-S10 72°; O8-C9-S10-C11 -112°, 4.3
4: C1-C2-C4-C5 -86°; C4-C5-C6-O7 4°; C5-C6-O8-C9 179°; C6-O8-C9-S10 97°; O8-C9-S10-C11 -70°, 6.3
5: C1-C2-C4-C5 168°; C4-C5-C6-O7 108°; C5-C6-O8-C9 174°; C6-O8-C9-S10 94°; O8-C9-S10-C11 -80°, 7.6

C/C(=N/O)B(O)O:

1: C2-N3-O4-H11 -180°; C1-C2-B5-O6 -180°; C2-B5-O6-H12 0°; C2-B5-O7-H13 180°; hydrogen bond O6-H···O4 1.88 Å, 0.0
2: C2-N3-O4-H11 0°; C1-C2-B5-O6 -179°; C2-B5-O6-H12 -180°; C2-B5-O7-H13 0°; hydrogen bond O4-H···O6 1.83 Å, 29.0
3: C2-N3-O4-H11 1°; C1-C2-B5-O6 179°; C2-B5-O6-H12 180°; C2-B5-O7-H13 180°; hydrogen bond O4-H···O6 1.84 Å, 41.5

C/C(=N\O)B(O)O:

1: C2-N3-O4-H11 -180°; C1-C2-B5-O6 0°; C2-B5-O6-H12 -180°; C2-B5-O7-H13 0°; hydrogen bond O7-H···N3 2.29 Å, 0.0
2: C2-N3-O4-H11 180°; C1-C2-B5-O6 -1°; C2-B5-O6-H12 -180°; C2-B5-O7-H13 180°, 30.5
3: C2-N3-O4-H11 0°; C1-C2-B5-O6 178°; C2-B5-O6-H12 180°; C2-B5-O7-H13 -180°, 52.2